Reaction thermochemistry, computed (gas phase, 298.15 K, machine-learned potential, ±0.8 kcal/mol)

reaction,type,ΔH (kcal/mol),Gibbs energy of reaction (kcal/mol),log10 K
C=C(C)c1cccc(C(C)C)c1 + O[N+](=O)[O-] ⇌ C=C(C)c1cccc(C(C)C)c1[N+](=O)[O-] + O,nitration of the aromatic ring with nitric acid,-26.4,-25.2,18.5
C=C(C)c1cccc(C(C)C)c1 + C ⇌ C=Cc1cccc(C(C)C)c1 + CC,exchange of groups with methane,4.9,3.6,-2.7
C=C(C)c1cccc(C(C)C)c1 + ClCl ⇌ C=C(C)c1cccc(C(C)C)c1Cl + Cl,chlorination of the aromatic ring,-27.6,-27.0,19.8
C=C(C)c1cccc(C(C)C)c1 + ClCl ⇌ C=C(C)c1ccc(Cl)c(C(C)C)c1 + Cl,chlorination of the aromatic ring,-29.1,-28.6,21.0
Fc1ncncc1CCC(F)F + C ⇌ CCCc1cncnc1F + FCF,exchange of groups with methane,8.6,6.3,-4.6
Fc1ncncc1CCC(F)F + C ⇌ CC(F)F + CCc1cncnc1F,exchange of groups with methane,1.4,-1.1,0.8
Fc1ncncc1CCC(F)F + ClCl ⇌ Fc1ncncc1CCC(F)(F)Cl + Cl,chlorination of a saturated carbon,-30.1,-29.1,21.3
Fc1ncncc1CCC(F)F + O[N+](=O)[O-] ⇌ O=[N+]([O-])c1ncnc(F)c1CCC(F)F + O,nitration of the aromatic ring with nitric acid,-24.2,-22.8,16.7
C=CCC(=NO)c1ccc(F)cc1 + Cl ⇌ CC(Cl)CC(=NO)c1ccc(F)cc1,addition of hydrogen chloride to the C=C bond,-17.4,-6.4,4.7
C=CCC(=NO)c1ccc(F)cc1 + [H][H] ⇌ CCCC(=NO)c1ccc(F)cc1,hydrogenation of the C=C bond,-30.4,-21.7,15.9
C=CCC(=NO)c1ccc(F)cc1 + BrBr ⇌ ON=C(CC(Br)CBr)c1ccc(F)cc1,addition of bromine to the C=C bond,-29.4,-17.3,12.7
C=CCC(=NO)c1ccc(F)cc1 + O[N+](=O)[O-] ⇌ C=CCC(=NO)c1ccc(F)cc1[N+](=O)[O-] + O,nitration of the aromatic ring with nitric acid,-24.8,-23.1,16.9
CC(=O)Nc1cccc2ccc(C(=O)O)cc12 + C ⇌ CC + O=CNc1cccc2ccc(C(=O)O)cc12,exchange of groups with methane,8.8,8.6,-6.3
CC(=O)Nc1cccc2ccc(C(=O)O)cc12 + ClCl ⇌ CC(=O)Nc1cccc2c(Cl)cc(C(=O)O)cc12 + Cl,chlorination of the aromatic ring,-28.3,-27.7,20.3
CC(=O)Nc1cccc2ccc(C(=O)O)cc12 + O ⇌ CC(=O)O + Nc1cccc2ccc(C(=O)O)cc12,hydrolysis of the C(=O)-N bond,0.4,-0.9,0.7
CC(=O)Nc1cccc2ccc(C(=O)O)cc12 + CO ⇌ COC(=O)c1ccc2cccc(NC(C)=O)c2c1 + O,esterification with methanol,-5.1,-3.8,2.8